Calculated bond lengths and angles (isolated molecules, atoms numbered as in the SMILES, hydrogens last)

**c1nnnc2c1OCCC2**

bond,length (Å)
C1:N2,1.329
N2:N3,1.326
N3:N4,1.317
N4:C5,1.337
C5:C6,1.388
C6-O7,1.345
O7-C8,1.437
C8-C9,1.515
C9-C10,1.525
C6:C1,1.386
C10-C5,1.498

angle,value (degrees)
N2-C1-C6,121.8
C1-N2-N3,120.0
N2-N3-N4,120.9
N3-N4-C5,121.2
N4-C5-C6,120.3
N4-C5-C10,118.6
C6-C5-C10,121.1
C5-C6-O7,124.7
C5-C6-C1,115.7
O7-C6-C1,119.5
C6-O7-C8,115.2
O7-C8-C9,111.7
C8-C9-C10,109.5
C9-C10-C5,109.1

**C[C@@H]1CC[C@H]2[C@@H]1N[C@@H]2N(C)C**

bond,length (Å)
C1-C2,1.518
C2-C3,1.531
C3-C4,1.530
C4-C5,1.527
C5-C6,1.555
C6-N7,1.482
N7-C8,1.488
C8-N9,1.440
N9-C10,1.456
N9-C11,1.454
C6-C2,1.531
C8-C5,1.540

angle,value (degrees)
C1-C2-C3,114.9
C1-C2-C6,115.0
C3-C2-C6,104.0
C2-C3-C4,103.5
C3-C4-C5,104.1
C4-C5-C6,106.3
C4-C5-C8,113.5
C6-C5-C8,87.3
C5-C6-N7,90.0
C5-C6-C2,106.0
N7-C6-C2,117.1
C6-N7-C8,92.0
N7-C8-N9,116.5
N7-C8-C5,90.4

**CO[C@@H]1CCC[C@@H](NC(=O)N[C@@H]2SCOC[C@@H]2F)CC[C@H]1/C=N/O**

bond,length (Å)
C1-O2,1.409
O2-C3,1.426
C3-C4,1.526
C4-C5,1.535
C5-C6,1.528
C6-C7,1.527
C7-N8,1.461
N8-C9,1.366
C9=O10,1.220
C9-N11,1.386
N11-C12,1.438
C12-S13,1.816
S13-C14,1.811
C14-O15,1.400
O15-C16,1.411
C16-C17,1.515
C17-F18,1.388
C7-C19,1.539
C19-C20,1.532
C20-C21,1.528
C21-C22,1.504
C22=N23,1.272
N23-O24,1.407
C21-C3,1.532
C17-C12,1.522

angle,value (degrees)
C1-O2-C3,113.9
O2-C3-C4,109.4
O2-C3-C21,105.5
C4-C3-C21,115.6
C3-C4-C5,114.3
C4-C5-C6,116.1
C5-C6-C7,117.8
C6-C7-N8,106.4
C6-C7-C19,114.0
N8-C7-C19,111.5
C7-N8-C9,119.1
N8-C9-O10,123.2
N8-C9-N11,114.1
O10-C9-N11,122.7